**Reaction enthalpies from bond strengths, calculated (isolated molecules, 298.15 K, bond dissociation enthalpies in kJ/mol, machine-learned potential, ±2 kJ/mol)**

CC#CC=CC=NC#N + O -> N#CO + CC#CC=CC=N; broken C-N in CC#CC=CC=NC#N 437.5, O-H in O 496.4; formed C-O in N#CO 491.9, N-H in CC#CC=CC=N 379.9; ΔH 933.9 - 871.8 = 62.1 kJ/mol

OCc1ccc(CO)cc1 + F -> OCc1ccc(F)cc1 + CO; broken C-C in OCc1ccc(CO)cc1 415.2, F-H in F 570.3; formed C-F in OCc1ccc(F)cc1 526.3, C-H in CO 401.6; ΔH 985.5 - 927.9 = 57.6 kJ/mol